## Conformers, calculated (gas phase, atoms numbered as in the SMILES, hydrogens last, machine-learned potential, ±0.4 kJ/mol)

### CP(C)N(O)c1nc[nH]n1

conformer,shape,relative energy (kJ/mol)
1,C1-P2-N4-O5 48°; P2-N4-O5-H17 -126°; P2-N4-C6-N7 -38°; hydrogen bond O5-H···N10 2.00 Å,0.0
2,C1-P2-N4-O5 48°; P2-N4-O5-H17 -176°; P2-N4-C6-N7 165°; hydrogen bond O5-H···N7 2.07 Å,0.3
3,C1-P2-N4-O5 154°; P2-N4-O5-H17 -120°; P2-N4-C6-N7 24°,6.8
4,C1-P2-N4-O5 58°; P2-N4-O5-H17 104°; P2-N4-C6-N7 53°; hydrogen bond O5-H···N10 2.05 Å,8.5
5,C1-P2-N4-O5 -60°; P2-N4-O5-H17 -112°; P2-N4-C6-N7 120°; hydrogen bond O5-H···N7 1.96 Å,10.2

### CP(C)N(c1ccc(/C=C/c2cccnc2)cc1)c1cccnc1

conformer,shape,relative energy (kJ/mol)
1,C1-P2-N4-C5 52°; P2-N4-C5-C6 89°; C7-C8-C9-C10 -4°; C9-C10-C11-C12 -1°; P2-N4-C19-C20 2°,0.0
2,C1-P2-N4-C5 134°; P2-N4-C5-C6 9°; C7-C8-C9-C10 -5°; C9-C10-C11-C12 162°; P2-N4-C19-C20 87°,0.9
3,C1-P2-N4-C5 51°; P2-N4-C5-C6 96°; C7-C8-C9-C10 -2°; C9-C10-C11-C12 0°; P2-N4-C19-C20 165°,1.0
4,C1-P2-N4-C5 119°; P2-N4-C5-C6 168°; C7-C8-C9-C10 -2°; C9-C10-C11-C12 -171°; P2-N4-C19-C20 94°,1.1
5,C1-P2-N4-C5 51°; P2-N4-C5-C6 93°; C7-C8-C9-C10 168°; C9-C10-C11-C12 -9°; P2-N4-C19-C20 173°,1.3

### CP(C)N(c1cccnc1)[C@@H](Br)c1ccc2c(c1)CC[C@@H](C=O)C2

conformer,shape,relative energy (kJ/mol)
1,C1-P2-N4-C5 53°; P2-N4-C5-C6 102°; P2-N4-C11-Br12 81°; N4-C11-C13-C14 86°; C20-C21-C22-O23 126°,0.0
2,C1-P2-N4-C5 53°; P2-N4-C5-C6 100°; P2-N4-C11-Br12 83°; N4-C11-C13-C14 92°; C20-C21-C22-O23 119°,1.4
3,C1-P2-N4-C5 128°; P2-N4-C5-C6 -149°; P2-N4-C11-Br12 93°; N4-C11-C13-C14 -155°; C20-C21-C22-O23 120°,11.3
4,C1-P2-N4-C5 120°; P2-N4-C5-C6 106°; P2-N4-C11-Br12 92°; N4-C11-C13-C14 92°; C20-C21-C22-O23 120°,12.1
5,C1-P2-N4-C5 132°; P2-N4-C5-C6 -143°; P2-N4-C11-Br12 91°; N4-C11-C13-C14 48°; C20-C21-C22-O23 1°,14.5